**Electron affinities of radicals, computed (isolated molecules, 298.15 K, ±1.9 kJ/mol)**

| radical | anion | electron affinity (kJ/mol) |
| --- | --- | --- |
| [O]C(CC1CO1)=NO | [O-]C(CC1CO1)=NO | 218 |